## Computed conformers (gas phase, atoms numbered as in the SMILES, hydrogens last, ±0.4 kJ/mol)

### C#C/C=C/C=C\C=C/C=O

{"conformer": "1", "shape": "C3-C4-C5-C6 180°; C5-C6-C7-C8 -180°; C7-C8-C9-O10 -180°", "delta_e_kj_per_mol": 0.0}
{"conformer": "2", "shape": "C3-C4-C5-C6 177°; C5-C6-C7-C8 -52°; C7-C8-C9-O10 176°", "delta_e_kj_per_mol": 11.3}
{"conformer": "3", "shape": "C3-C4-C5-C6 39°; C5-C6-C7-C8 -170°; C7-C8-C9-O10 -179°", "delta_e_kj_per_mol": 13.5}
{"conformer": "4", "shape": "C3-C4-C5-C6 -178°; C5-C6-C7-C8 52°; C7-C8-C9-O10 -10°", "delta_e_kj_per_mol": 25.4}
{"conformer": "5", "shape": "C3-C4-C5-C6 39°; C5-C6-C7-C8 56°; C7-C8-C9-O10 -175°", "delta_e_kj_per_mol": 30.7}

### CC#Cc1cc2cnc(O)nc2c(C(=O)O)c1C

{"conformer": "1", "shape": "N8-C9-O10-H24 0°; C12-C13-C14-O15 -165°; C13-C14-O16-H25 -10°; hydrogen bond O16-H···N11 1.69 Å", "delta_e_kj_per_mol": 0.0}
{"conformer": "2", "shape": "N8-C9-O10-H24 0°; C12-C13-C14-O15 168°; C13-C14-O16-H25 8°; hydrogen bond O16-H···N11 1.68 Å", "delta_e_kj_per_mol": 0.0}
{"conformer": "3", "shape": "N8-C9-O10-H24 -179°; C12-C13-C14-O15 -165°; C13-C14-O16-H25 -9°; hydrogen bond O16-H···N11 1.69 Å", "delta_e_kj_per_mol": 4.8}
{"conformer": "4", "shape": "N8-C9-O10-H24 0°; C12-C13-C14-O15 -107°; C13-C14-O16-H25 -177°", "delta_e_kj_per_mol": 12.6}

### CS(=O)(=O)c1ncc(S(=O)(=O)CNN)o1

{"conformer": "1", "shape": "C1-S2-C5-N6 12°; C7-C8-S9-O10 17°; C8-S9-C12-N13 -73°; S9-C12-N13-N14 76°; C12-N13-N14-H23 -99°", "delta_e_kj_per_mol": 0.0}
{"conformer": "2", "shape": "C1-S2-C5-N6 -3°; C7-C8-S9-O10 122°; C8-S9-C12-N13 84°; S9-C12-N13-N14 -65°; C12-N13-N14-H23 95°", "delta_e_kj_per_mol": 4.0}
{"conformer": "3", "shape": "C1-S2-C5-N6 -1°; C7-C8-S9-O10 -1°; C8-S9-C12-N13 74°; S9-C12-N13-N14 74°; C12-N13-N14-H23 157°", "delta_e_kj_per_mol": 6.1}
{"conformer": "4", "shape": "C1-S2-C5-N6 9°; C7-C8-S9-O10 -1°; C8-S9-C12-N13 173°; S9-C12-N13-N14 -78°; C12-N13-N14-H23 83°", "delta_e_kj_per_mol": 10.4}

### C=Cc1cnnc(C=C)c1OCc1ccncn1

{"conformer": "1", "shape": "C1-C2-C3-C4 -25°; N6-C7-C8-C9 5°; C7-C10-O11-C12 92°; C10-O11-C12-C13 -177°; O11-C12-C13-C14 4°", "delta_e_kj_per_mol": 0.0}
{"conformer": "2", "shape": "C1-C2-C3-C4 -25°; N6-C7-C8-C9 15°; C7-C10-O11-C12 79°; C10-O11-C12-C13 68°; O11-C12-C13-C14 -94°", "delta_e_kj_per_mol": 1.2}
{"conformer": "3", "shape": "C1-C2-C3-C4 -26°; N6-C7-C8-C9 10°; C7-C10-O11-C12 103°; C10-O11-C12-C13 -69°; O11-C12-C13-C14 92°", "delta_e_kj_per_mol": 2.8}
{"conformer": "4", "shape": "C1-C2-C3-C4 -29°; N6-C7-C8-C9 16°; C7-C10-O11-C12 79°; C10-O11-C12-C13 73°; O11-C12-C13-C14 86°", "delta_e_kj_per_mol": 3.8}

### C[C@@H](CC(C)(C)C)c1ccsc1

{"conformer": "1", "shape": "C1-C2-C3-C4 -173°; C2-C3-C4-C5 -75°; C1-C2-C8-C9 -65°", "delta_e_kj_per_mol": 0.0}
{"conformer": "2", "shape": "C1-C2-C3-C4 -166°; C2-C3-C4-C5 56°; C1-C2-C8-C9 110°", "delta_e_kj_per_mol": 3.4}
{"conformer": "3", "shape": "C1-C2-C3-C4 -157°; C2-C3-C4-C5 -57°; C1-C2-C8-C9 98°", "delta_e_kj_per_mol": 3.9}
{"conformer": "4", "shape": "C1-C2-C3-C4 -64°; C2-C3-C4-C5 -162°; C1-C2-C8-C9 -59°", "delta_e_kj_per_mol": 9.0}
{"conformer": "5", "shape": "C1-C2-C3-C4 -97°; C2-C3-C4-C5 -67°; C1-C2-C8-C9 122°", "delta_e_kj_per_mol": 10.0}

### N#C[C@@H]1CCC[C@@H]1C(F)(F)F

{"conformer": "1", "shape": "C6-C7-C8-F9 64°", "delta_e_kj_per_mol": 0.0}
{"conformer": "2", "shape": "C6-C7-C8-F9 -62°", "delta_e_kj_per_mol": 4.3}